A distorted molecule: computed forces (hartree/bohr, ±0.00018) and positions (bohr); atoms in the order of the SMILES, hydrogens last

## O[C@@H]1CC[C@@H](S)C1

Energy above the relaxed shape: 0.0285 hartree

atom Fx Fy Fz x y z
O1 -0.0043 0.0031 0.0379 -0.030 -4.000 -1.492
C2 0.0075 0.0273 0.0016 -1.284 -2.182 0.156
C3 -0.0080 -0.0502 -0.0491 -2.259 0.004 -1.571
C4 0.0267 -0.0430 0.0871 -0.528 2.204 -1.502
C5 -0.0086 0.0232 0.0175 1.848 1.002 -0.002
S6 -0.0033 0.0141 0.0116 3.838 3.372 1.441
C7 -0.0142 -0.0098 -0.0580 0.652 -0.807 1.985
H8 -0.0017 0.0043 -0.0176 0.622 -5.214 -0.260
H9 -0.0005 -0.0071 -0.0019 -2.838 -3.023 1.204
H10 -0.0055 0.0138 0.0254 -2.222 -0.903 -3.541
H11 -0.0083 0.0021 0.0036 -4.195 0.470 -1.179
H12 0.0192 0.0244 -0.0727 0.195 2.965 -3.063
H13 -0.0008 0.0095 0.0122 -1.324 3.714 -0.418
H14 -0.0196 0.0004 0.0048 3.265 0.060 -1.242
H15 0.0097 -0.0097 -0.0119 2.091 4.500 3.008
H16 -0.0011 0.0050 0.0000 -0.320 0.163 3.503
H17 0.0128 -0.0073 0.0094 1.957 -2.155 2.713

Bond to hydrogen, length, relaxed length, force on H away from its neighbour:
O1–H8 1.848 1.813 -0.0152
C2–H9 2.054 2.064 0.0023
C3–H10 2.169 2.056 -0.0289
C3–H11 2.030 2.056 0.0091
C4–H12 1.881 2.055 0.0776
C4–H13 2.022 2.063 0.0139
C5–H14 2.105 2.061 -0.0162
S6–H15 2.604 2.530 -0.0179
C7–H16 2.047 2.067 0.0029
C7–H17 2.012 2.058 0.0166